**Computed bond dissociation enthalpy by substituent (isolated molecules, 298.15 K, ±1.8 kJ/mol)**

substituent    molecule       product                 bond dissociation enthalpy (kJ/mol)
amino          COCSCN         CO[CH]SCN + [H]         384
tert-butyl     COCSCC(C)(C)C  CO[CH]SCC(C)(C)C + [H]  390
dimethylamino  COCSCN(C)C     CO[CH]SCN(C)C + [H]     396
ethynyl        C#CCSCOC       C#CCS[CH]OC + [H]       393
isopropyl      COCSCC(C)C     CO[CH]SCC(C)C + [H]     389